Proton affinities, calculated (isolated molecules, 298.15 K, ±2 kJ/mol)

C=C(C)CCCCOC:

{"ion_formed": "C=C(C)CCCC[OH+]C", "atom": "O", "proton_affinity_kj_per_mol": 868}

C=C(C)CCCc1ccc(N)cc1:

{"ion_formed": "C=C(C)CCCc1ccc([NH3+])cc1", "atom": "N", "proton_affinity_kj_per_mol": 895}